Vibrations, calculated (gas phase, harmonic):

COc1cccc(/C=C\CC(C)(C)C)c1, C14H20O:

Vibrational wavenumbers, cm⁻¹: 11, 26, 47, 93, 101, 124, 208, 217, 230, 235, 270, 279, 286, 311, 332, 337, 400, 406, 420, 445, 457, 472, 534, 558, 588, 670, 708, 728, 741, 785, 813, 887, 902, 912, 929, 948, 952, 960, 963, 988, 1002, 1012, 1017, 1058, 1082, 1086, 1100, 1177, 1180, 1182, 1199, 1219, 1237, 1267, 1282, 1298, 1310, 1328, 1344, 1355, 1400, 1402, 1427, 1440, 1462, 1482, 1485, 1489, 1490, 1494, 1506, 1511, 1514, 1516, 1523, 1529, 1634, 1647, 1694, 3016, 3020, 3020, 3023, 3028, 3088, 3092, 3096, 3097, 3100, 3103, 3107, 3110, 3138, 3156, 3160, 3180, 3195, 3210, 3216
Zero-point energy: 8.357 eV
Entropy at 298.15 K (vibrations below 60 cm^-1 counted as 60): 521.5 J/(mol K)
Rotational constants (GHz): 0.910, 0.338, 0.297

COc1cccc(/C=C\CC(C)C)c1, C13H18O:

Vibrational wavenumbers, cm⁻¹: 19, 39, 56, 92, 111, 139, 199, 220, 229, 234, 261, 288, 311, 357, 382, 424, 442, 459, 474, 517, 558, 591, 678, 703, 729, 748, 808, 849, 884, 904, 911, 931, 937, 974, 982, 987, 997, 1013, 1036, 1085, 1101, 1135, 1153, 1178, 1182, 1194, 1204, 1219, 1255, 1274, 1298, 1304, 1316, 1356, 1370, 1381, 1406, 1422, 1442, 1464, 1479, 1490, 1493, 1500, 1506, 1510, 1515, 1516, 1529, 1634, 1647, 1694, 3004, 3011, 3019, 3025, 3028, 3068, 3086, 3097, 3102, 3108, 3115, 3127, 3155, 3157, 3180, 3195, 3211, 3226
Zero-point energy: 7.603 eV
Entropy at 298.15 K (vibrations below 60 cm^-1 counted as 60): 501.7 J/(mol K)
Rotational constants (GHz): 0.955, 0.388, 0.315

COc1cccc(/C=C/CC(F)(F)F)c1, C11H11F3O:

Vibrational wavenumbers, cm⁻¹: 14, 44, 47, 76, 98, 122, 198, 222, 251, 267, 282, 300, 367, 392, 452, 462, 478, 542, 554, 563, 597, 633, 663, 700, 754, 790, 826, 862, 871, 905, 928, 985, 988, 994, 1012, 1079, 1086, 1104, 1147, 1179, 1181, 1182, 1200, 1225, 1278, 1291, 1303, 1318, 1332, 1354, 1368, 1407, 1468, 1475, 1494, 1507, 1517, 1530, 1637, 1650, 1712, 3022, 3063, 3090, 3124, 3142, 3160, 3174, 3182, 3198, 3213, 3221
Zero-point energy: 5.446 eV
Entropy at 298.15 K (vibrations below 60 cm^-1 counted as 60): 498.5 J/(mol K)
Rotational constants (GHz): 1.149, 0.240, 0.208

COc1cccc(/C=C\CCc2ccccc2)c1, C17H18O:

Vibrational wavenumbers, cm⁻¹: 29, 50, 52, 63, 97, 117, 140, 158, 216, 232, 254, 287, 305, 345, 355, 408, 436, 451, 467, 489, 520, 557, 561, 602, 628, 668, 706, 709, 747, 751, 766, 783, 808, 854, 864, 871, 907, 916, 937, 965, 983, 987, 996, 1001, 1012, 1018, 1025, 1045, 1050, 1084, 1100, 1106, 1166, 1173, 1175, 1183, 1197, 1198, 1221, 1224, 1237, 1273, 1291, 1325, 1330, 1350, 1357, 1364, 1371, 1427, 1461, 1484, 1486, 1491, 1497, 1504, 1519, 1532, 1533, 1632, 1637, 1647, 1653, 1696, 3022, 3034, 3050, 3081, 3091, 3116, 3133, 3153, 3154, 3164, 3167, 3180, 3182, 3190, 3197, 3202, 3207, 3208
Zero-point energy: 8.285 eV
Entropy at 298.15 K (vibrations below 60 cm^-1 counted as 60): 531.0 J/(mol K)
Rotational constants (GHz): 0.575, 0.418, 0.317